# Computed geometry and vibrations (gas phase, Å, at the energy minimum)

## C#CCC(=O)/N=C\CCl, C6H6ClNO

15
C#CCC(=O)/N=C\CCl C6H6ClNO
H -1.134 0.505 2.374
C -0.496 -0.447 -1.670
Cl -0.713 2.832 0.824
C 0.706 -1.290 0.291
H 1.120 1.778 1.839
N -0.250 -0.917 1.245
H 0.911 -2.021 -1.691
C 0.391 1.461 1.098
H 0.891 1.241 0.160
C -0.391 0.288 1.611
C -0.974 0.565 -2.115
H -0.646 -2.405 -0.933
O 1.877 -1.411 0.547
C 0.110 -1.631 -1.068
H -1.401 1.452 -2.514

Vibrational wavenumbers, cm⁻¹: 44, 49, 84, 122, 160, 202, 307, 321, 418, 452, 488, 641, 658, 666, 710, 794, 819, 862, 962, 974, 995, 1073, 1160, 1212, 1258, 1289, 1308, 1415, 1464, 1468, 1730, 1772, 2180, 3066, 3090, 3132, 3133, 3164, 3461
Zero-point energy: 2.920 eV
Entropy at 298.15 K (vibrations below 60 cm^-1 counted as 60): 412.7 J/(mol K)
Rotational constants (GHz): 1.987, 0.985, 0.746

## CS(=O)(=O)[C@@H](O)[C@@H](O)COc1ccccc1, C10H14O5S

30
CS(=O)(=O)[C@@H](O)[C@@H](O)COc1ccccc1 C10H14O5S
C 3.477 -2.150 0.255
H 4.035 -2.364 -0.649
H 2.094 0.468 -0.605
O 2.935 -0.562 -2.154
H -4.419 0.428 1.865
H 0.421 -2.058 -2.510
H 0.681 0.739 -2.564
H -2.805 -0.243 0.147
H 3.446 -3.013 0.916
H -1.534 0.084 -1.771
H 3.877 -1.285 0.776
C -3.243 2.065 2.592
C -2.050 2.770 2.445
C -0.664 -0.078 -1.129
O -0.440 1.033 -0.285
O 1.312 -2.933 -0.962
C -2.584 0.602 0.781
C -3.500 0.986 1.760
H -0.200 2.936 1.350
O 0.421 -1.211 -2.979
C -1.399 1.316 0.644
H -0.819 -0.987 -0.543
C 1.885 -0.383 -1.251
H -1.834 3.611 3.089
H 2.554 -1.022 -2.914
C 0.566 -0.193 -2.010
H -3.958 2.353 3.348
C -1.131 2.401 1.477
S 1.793 -1.832 -0.157
O 1.083 -1.477 1.036

Vibrational wavenumbers, cm⁻¹: 22, 38, 44, 84, 96, 156, 167, 187, 232, 236, 244, 256, 292, 324, 336, 381, 418, 437, 490, 506, 513, 515, 553, 597, 622, 628, 664, 701, 763, 771, 780, 829, 837, 889, 899, 972, 976, 979, 996, 1015, 1045, 1051, 1090, 1105, 1111, 1137, 1149, 1160, 1171, 1196, 1239, 1254, 1279, 1283, 1323, 1335, 1348, 1356, 1359, 1374, 1427, 1437, 1452, 1464, 1466, 1493, 1527, 1538, 1640, 1653, 3030, 3068, 3071, 3089, 3114, 3170, 3184, 3191, 3197, 3204, 3212, 3220, 3696, 3730
Zero-point energy: 6.514 eV
Entropy at 298.15 K (vibrations below 60 cm^-1 counted as 60): 523.6 J/(mol K)
Rotational constants (GHz): 0.983, 0.253, 0.238

## CS(=O)(=O)[C@@H](O)[C@H](O)COc1ccccc1, C10H14O5S

30
CS(=O)(=O)[C@@H](O)[C@H](O)COc1ccccc1 C10H14O5S
H 3.453 -1.666 2.382
O 2.492 -0.642 -0.636
C -3.094 3.851 0.067
O 2.293 -3.680 -0.247
H -3.658 4.772 0.075
C 0.243 -1.542 -0.706
H -1.869 1.474 2.168
O 0.647 -2.124 -1.932
C -0.502 -0.277 -1.074
H -2.861 3.815 -2.063
H -0.418 -2.201 -0.138
H 4.258 -1.955 0.802
H -1.342 -0.537 -1.722
H -3.155 3.593 2.201
O 1.142 -3.152 1.891
C -1.923 2.121 -1.155
C 3.615 -2.370 1.570
H 1.054 -2.976 -1.723
C -1.648 1.471 0.043
H 1.232 -0.562 0.966
H 0.165 0.402 -1.612
H 4.013 -3.308 1.951
H 2.410 -1.038 -1.515
C 1.483 -1.218 0.134
C -2.093 2.003 1.253
O -0.948 0.302 0.134
C -2.648 3.313 -1.130
C -2.811 3.187 1.260
S 2.058 -2.775 0.854
H -1.589 1.720 -2.099

Vibrational wavenumbers, cm⁻¹: 29, 36, 46, 65, 105, 137, 164, 178, 209, 228, 238, 258, 288, 325, 334, 382, 412, 420, 490, 492, 514, 519, 555, 604, 622, 626, 702, 721, 765, 769, 787, 832, 839, 891, 901, 973, 978, 982, 998, 1015, 1045, 1046, 1083, 1097, 1109, 1114, 1139, 1171, 1176, 1196, 1238, 1254, 1283, 1286, 1302, 1332, 1349, 1358, 1360, 1388, 1401, 1430, 1455, 1465, 1476, 1493, 1521, 1537, 1639, 1653, 3028, 3057, 3067, 3086, 3111, 3172, 3185, 3190, 3192, 3204, 3212, 3220, 3716, 3731
Zero-point energy: 6.509 eV
Entropy at 298.15 K (vibrations below 60 cm^-1 counted as 60): 529.0 J/(mol K)
Rotational constants (GHz): 1.199, 0.203, 0.190

## O=C(N[C@@H]1CC[C@@H](O)S1)[C@@]12CCC[C@H](C(F)F)[C@H]1CCNC2, C15H24F2N2O2S

46
O=C(N[C@@H]1CC[C@@H](O)S1)[C@@]12CCC[C@H](C(F)F)[C@H]1CCNC2 C15H24F2N2O2S
F 0.053 -3.960 -0.029
H -2.304 -1.067 2.406
F -1.971 -3.890 -0.851
C 3.306 1.014 1.572
H -3.240 -1.556 -1.990
S 2.170 3.398 1.246
C -2.518 -0.929 -2.519
H 2.702 0.193 -0.373
H -2.262 2.022 0.429
H 0.489 -1.791 -1.305
N -1.435 0.808 1.910
H 2.472 0.548 2.098
H 0.133 1.552 1.081
H -0.497 -1.033 -3.200
H -3.285 0.805 -1.497
C -0.680 -3.515 -1.089
C 3.484 2.437 2.068
C -1.423 0.271 -0.524
H -0.490 -2.406 1.503
C -2.315 0.396 -1.786
H -1.919 1.323 2.634
C -0.548 -1.359 1.214
H 3.336 2.538 3.144
N 0.562 1.568 0.159
C -2.148 0.959 0.644
H 4.805 3.816 1.712
C 1.871 2.150 -0.052
H 1.881 2.622 -1.030
C -1.195 -1.667 -2.660
C 3.005 1.134 0.084
C -0.580 -2.018 -1.282
H -0.798 -0.660 3.241
H -3.153 0.516 0.695
C -1.240 -1.224 -0.143
H -2.939 -0.734 -3.505
C -1.316 -0.599 2.285
H 3.886 1.505 -0.436
H -0.338 -4.063 -1.966
H 0.477 -0.983 1.153
O 0.467 0.774 -1.945
H -1.853 1.106 -2.470
H -2.256 -1.613 -0.019
H 4.211 0.442 1.772
H -1.340 -2.578 -3.245
O 4.783 2.857 1.703
C -0.049 0.893 -0.838

Vibrational wavenumbers, cm⁻¹: 16, 27, 40, 53, 66, 86, 95, 133, 154, 174, 182, 199, 217, 236, 254, 266, 294, 324, 348, 351, 359, 392, 402, 409, 419, 439, 454, 462, 526, 530, 572, 578, 591, 621, 631, 685, 728, 730, 752, 811, 816, 839, 858, 879, 884, 890, 894, 903, 923, 941, 967, 976, 982, 994, 1033, 1041, 1048, 1055, 1060, 1080, 1095, 1111, 1124, 1139, 1144, 1157, 1167, 1173, 1181, 1186, 1188, 1203, 1220, 1227, 1253, 1268, 1275, 1280, 1290, 1306, 1322, 1323, 1340, 1350, 1353, 1356, 1373, 1375, 1379, 1385, 1393, 1394, 1399, 1403, 1420, 1427, 1433, 1479, 1479, 1484, 1489, 1494, 1496, 1499, 1512, 1514, 1562, 1699, 2955, 2956, 3018, 3036, 3041, 3043, 3047, 3051, 3056, 3065, 3071, 3072, 3082, 3086, 3092, 3105, 3115, 3115, 3122, 3128, 3131, 3404, 3535, 3841
Zero-point energy: 10.722 eV
Entropy at 298.15 K (vibrations below 60 cm^-1 counted as 60): 618.1 J/(mol K)
Rotational constants (GHz): 0.461, 0.155, 0.147

## O=C(N[C@@H]1CC[C@@H](O)S1)[C@]12CCC[C@@H](C(F)F)[C@@H]1CCNC2, C15H24F2N2O2S

46
O=C(N[C@@H]1CC[C@@H](O)S1)[C@]12CCC[C@@H](C(F)F)[C@@H]1CCNC2 C15H24F2N2O2S
C -0.171 0.947 -2.630
O 0.661 4.531 3.595
H 2.409 -3.820 -0.223
C -1.520 3.482 3.161
C 0.993 0.413 -1.805
H -1.756 -2.842 0.117
C -0.572 -1.225 -0.697
H -1.393 3.053 4.158
H -2.265 2.890 1.234
H -2.168 4.353 3.249
C -0.968 1.386 2.036
H 0.599 -1.579 -2.427
H -1.398 1.105 -0.022
H -0.038 2.009 -2.836
H 0.037 -4.595 0.005
C -0.868 -2.723 -0.509
H 1.901 0.533 -2.397
C -0.472 -0.548 0.680
H -1.121 -3.121 -1.498
C -1.680 -0.633 -1.581
H 2.045 -1.399 0.230
H -2.196 1.128 -2.464
F 4.212 -2.302 -0.944
C 1.913 -1.794 -0.780
H 1.112 1.005 -0.893
H -2.979 1.971 2.561
H 3.549 -0.522 -1.489
C 0.759 -1.061 -1.472
C -0.146 3.890 2.644
H 1.503 -3.675 -1.721
H -1.730 -1.252 -2.487
N -1.149 0.622 0.840
C -2.059 2.435 2.206
H -2.644 -0.706 -1.073
C 1.589 -3.287 -0.702
H -0.931 0.694 2.873
C 3.218 -1.558 -1.500
S 0.620 2.335 2.040
C 0.292 -3.536 0.060
H -0.186 0.415 -3.592
F 3.128 -1.943 -2.810
O 0.179 -1.037 1.592
H 0.433 -3.283 1.108
N -1.430 0.772 -1.906
H -0.230 4.593 1.818
H 0.915 3.873 4.249

Vibrational wavenumbers, cm⁻¹: 15, 30, 34, 57, 65, 91, 102, 142, 150, 170, 204, 218, 221, 255, 273, 282, 289, 310, 332, 344, 371, 392, 402, 414, 429, 447, 450, 479, 483, 525, 534, 557, 561, 595, 632, 668, 696, 723, 763, 797, 812, 840, 857, 865, 882, 894, 905, 911, 929, 940, 976, 995, 1014, 1031, 1034, 1045, 1062, 1066, 1090, 1096, 1106, 1126, 1134, 1146, 1152, 1168, 1169, 1175, 1180, 1192, 1201, 1210, 1225, 1242, 1252, 1266, 1276, 1292, 1301, 1317, 1318, 1334, 1340, 1349, 1354, 1360, 1365, 1374, 1387, 1393, 1396, 1403, 1407, 1416, 1430, 1433, 1440, 1481, 1484, 1488, 1494, 1496, 1497, 1502, 1507, 1515, 1577, 1718, 2959, 2966, 2985, 3010, 3028, 3035, 3035, 3042, 3051, 3062, 3065, 3074, 3089, 3089, 3091, 3097, 3102, 3107, 3110, 3121, 3130, 3378, 3530, 3799
Zero-point energy: 10.730 eV
Entropy at 298.15 K (vibrations below 60 cm^-1 counted as 60): 615.8 J/(mol K)
Rotational constants (GHz): 0.424, 0.153, 0.142

## O=C(N[C@@H]1CC[C@@H](O)S1)[C@]12CCC[C@@H](C(F)F)[C@H]1CCNC2, C15H24F2N2O2S

46
O=C(N[C@@H]1CC[C@@H](O)S1)[C@]12CCC[C@@H](C(F)F)[C@H]1CCNC2 C15H24F2N2O2S
H -0.040 -0.687 3.542
C -1.627 0.516 -2.134
H -1.793 2.280 1.942
C 0.853 0.159 -1.819
H -1.638 -0.481 1.191
C -0.226 0.224 4.113
H 0.517 0.298 4.905
H 2.037 -0.128 -0.065
C 0.279 -2.209 -0.083
N -1.242 0.441 1.166
H -0.747 2.280 -2.537
H 0.387 -1.772 0.914
C 1.600 -2.080 -0.828
O -0.142 2.031 0.025
S -2.756 0.564 3.354
H 0.489 1.760 -4.314
C -0.230 1.441 3.198
H -1.882 -0.829 5.086
H -2.578 1.272 5.996
H 0.294 -1.134 -3.470
H -0.315 2.346 3.797
F 3.587 0.825 -1.952
H -0.929 -2.008 -1.827
C -0.533 -0.025 -1.155
F 4.255 -0.946 -0.859
C 0.732 -0.146 -3.310
H 3.383 -1.028 -2.636
C -0.142 0.944 -3.965
C -0.822 -1.501 -0.864
H 1.100 1.216 -1.727
C 3.289 -0.478 -1.700
C -0.595 0.893 0.065
H -2.016 -0.324 -2.716
N -1.146 1.513 -3.064
C -1.613 0.163 4.723
H -1.798 -1.612 -0.381
O -1.660 1.110 5.768
H -0.651 0.531 -4.839
H 1.524 -2.589 -1.795
H -2.465 0.922 -1.564
H 0.021 -3.259 0.054
H 0.659 1.518 2.575
C -1.464 1.311 2.308
C 1.935 -0.607 -1.046
H 2.404 -2.562 -0.273
H 1.707 -0.155 -3.797

Vibrational wavenumbers, cm⁻¹: 14, 30, 48, 68, 68, 76, 88, 125, 133, 152, 171, 194, 213, 227, 239, 252, 270, 296, 334, 340, 364, 386, 388, 400, 411, 440, 448, 462, 475, 539, 556, 564, 581, 602, 615, 642, 680, 726, 740, 778, 805, 808, 834, 868, 877, 889, 905, 912, 919, 960, 970, 973, 976, 1013, 1020, 1028, 1042, 1053, 1070, 1084, 1086, 1104, 1110, 1114, 1147, 1164, 1169, 1179, 1181, 1185, 1204, 1213, 1218, 1232, 1251, 1255, 1276, 1284, 1292, 1312, 1320, 1326, 1341, 1349, 1355, 1358, 1361, 1369, 1383, 1385, 1391, 1394, 1397, 1398, 1403, 1425, 1450, 1480, 1491, 1493, 1493, 1497, 1501, 1506, 1510, 1516, 1529, 1703, 3012, 3019, 3022, 3026, 3030, 3031, 3041, 3054, 3054, 3068, 3074, 3076, 3079, 3083, 3084, 3091, 3095, 3103, 3112, 3119, 3132, 3524, 3658, 3840
Zero-point energy: 10.704 eV
Entropy at 298.15 K (vibrations below 60 cm^-1 counted as 60): 628.4 J/(mol K)
Rotational constants (GHz): 0.420, 0.151, 0.131